Electron affinities of radicals, computed (gas phase, 298.15 K, machine-learned potential, ±0.4 kcal/mol)

radical         anion            electron affinity (kcal/mol)
[O]C(=O)C1NC1O  O=C([O-])C1NC1O  95.6
O=C(O)[C]1NC1O  O=C(O)[C-]1NC1O  47.6
O=C(O)C1[N]C1O  O=C(O)C1[N-]C1O  57.3